## Calculated bond dissociation enthalpies (gas phase, 298.15 K, some bonds left out, from a machine-learned potential, ±2 kJ/mol)

### COc1ccccc1C(C)=O

bond: radicals formed, bond dissociation enthalpy (kJ/mol)
C-O: methyl radical ([CH3]) + CC(=O)c1ccccc1[O], 269
C-O: methoxy radical (C[O]) + CC(=O)c1[c]cccc1, 413
C-C: COc1[c]cccc1 + acetyl radical (C[C]=O), 400
C-C: COc1ccccc1[C]=O + methyl radical ([CH3]), 352
C-H: [CH2]Oc1ccccc1C(C)=O + hydrogen atom ([H]), 410
C-H: COc1[c]cccc1C(C)=O + hydrogen atom ([H]), 469
C-H: COc1c[c]ccc1C(C)=O + hydrogen atom ([H]), 471
C-H: COc1cc[c]cc1C(C)=O + hydrogen atom ([H]), 476
C-H: COc1ccc[c]c1C(C)=O + hydrogen atom ([H]), 479
C-H: [CH2]C(=O)c1ccccc1OC + hydrogen atom ([H]), 401

### COc1ccc2cc(N)oc2c1

C-O: methyl radical ([CH3]) + Nc1cc2ccc([O])cc2o1, 242
C-O: methoxy radical (C[O]) + Nc1cc2cc[c]cc2o1, 422
C-N: COc1ccc2c[c]oc2c1 + amino radical ([NH2]), 469
C-H: [CH2]Oc1ccc2cc(N)oc2c1 + hydrogen atom ([H]), 406
C-H: COc1[c]cc2cc(N)oc2c1 + hydrogen atom ([H]), 473
C-H: COc1c[c]c2cc(N)oc2c1 + hydrogen atom ([H]), 474
C-H: COc1ccc2[c]c(N)oc2c1 + hydrogen atom ([H]), 505
N-H: COc1ccc2cc([NH])oc2c1 + hydrogen atom ([H]), 325
C-H: COc1[c]c2oc(N)cc2cc1 + hydrogen atom ([H]), 481

### COC(=O)c1cc(C(=O)OC)nc(S(C)(=O)=O)c1

C-O: methyl radical ([CH3]) + COC(=O)c1cc(C([O])=O)cc(S(C)(=O)=O)n1, 378
C-O: methoxy radical (C[O]) + COC(=O)c1cc([C]=O)cc(S(C)(=O)=O)n1, 428
C-C: CO[C]=O + COC(=O)c1c[c]cc(S(C)(=O)=O)n1, 439
C-C: COC(=O)c1c[c]nc(S(C)(=O)=O)c1 + CO[C]=O, 421
C-O: COC(=O)c1cc([C]=O)nc(S(C)(=O)=O)c1 + methoxy radical (C[O]), 424
C-O: COC(=O)c1cc(C([O])=O)nc(S(C)(=O)=O)c1 + methyl radical ([CH3]), 370
C-S: COC(=O)c1c[c]nc(C(=O)OC)c1 + C[S](=O)=O, 316
C-S: COC(=O)c1cc(C(=O)OC)nc([S](=O)=O)c1 + methyl radical ([CH3]), 306
C-H: [CH2]OC(=O)c1cc(C(=O)OC)nc(S(C)(=O)=O)c1 + hydrogen atom ([H]), 415
C-H: COC(=O)c1[c]c(C(=O)OC)nc(S(C)(=O)=O)c1 + hydrogen atom ([H]), 486
C-H: [CH2]OC(=O)c1cc(C(=O)OC)cc(S(C)(=O)=O)n1 + hydrogen atom ([H]), 414
C-H: [CH2]S(=O)(=O)c1cc(C(=O)OC)cc(C(=O)OC)n1 + hydrogen atom ([H]), 436
C-H: COC(=O)c1[c]c(S(C)(=O)=O)nc(C(=O)OC)c1 + hydrogen atom ([H]), 489

### FC(F)(F)C1CCN(Cl)CC1

C-F: fluorine atom ([F]) + F[C](F)C1CCN(Cl)CC1, 535
C-C: F[C](F)F + ClN1CC[CH]CC1, 420
Cl-N: FC(F)(F)C1CC[N]CC1 + chlorine atom ([Cl]), 249
C-H: FC(F)(F)[C]1CCN(Cl)CC1 + hydrogen atom ([H]), 419
C-H: FC(F)(F)C1[CH]CN(Cl)CC1 + hydrogen atom ([H]), 424

### CCC(=O)S(C)=O

C-C: methyl radical ([CH3]) + [CH2]C(=O)S(C)=O, 352
C-S: CC[C]=O + C[S]=O, 189
C-S: CCC(=O)[S]=O + methyl radical ([CH3]), 220
C-H: [CH2]CC(=O)S(C)=O + hydrogen atom ([H]), 426
C-H: C[CH]C(=O)S(C)=O + hydrogen atom ([H]), 376
C-H: [CH2]S(=O)C(=O)CC + hydrogen atom ([H]), 419

### C[Si](C)(C)C(N)C(=O)NCOC(F)(F)F

C-Si: methyl radical ([CH3]) + C[Si](C)C(N)C(=O)NCOC(F)(F)F, 391
C-Si: C[Si](C)C + N[CH]C(=O)NCOC(F)(F)F, 329
C-N: C[Si](C)(C)[CH]C(=O)NCOC(F)(F)F + amino radical ([NH2]), 347
C-C: C[Si](C)(C)[CH]N + O=[C]NCOC(F)(F)F, 346
C-N: C[Si](C)(C)C(N)[C]=O + [NH]COC(F)(F)F, 414
C-N: C[Si](C)(C)C(N)C([NH])=O + [CH2]OC(F)(F)F, 429
C-O: [CH2]NC(=O)C(N)[Si](C)(C)C + [O]C(F)(F)F, 396
C-O: C[Si](C)(C)C(N)C(=O)NC[O] + F[C](F)F, 438
C-F: C[Si](C)(C)C(N)C(=O)NCO[C](F)F + fluorine atom ([F]), 537
C-H: [CH2][Si](C)(C)C(N)C(=O)NCOC(F)(F)F + hydrogen atom ([H]), 425
C-H: C[Si](C)(C)[C](N)C(=O)NCOC(F)(F)F + hydrogen atom ([H]), 348
N-H: C[Si](C)(C)C([NH])C(=O)NCOC(F)(F)F + hydrogen atom ([H]), 396
N-H: C[Si](C)(C)C(N)C(=O)[N]COC(F)(F)F + hydrogen atom ([H]), 476
C-H: C[Si](C)(C)C(N)C(=O)N[CH]OC(F)(F)F + hydrogen atom ([H]), 409